## Proton affinities, calculated (gas phase, 298.15 K, from a machine-learned potential, ±2 kJ/mol)

### CC(=O)CCC(=O)OC(C)CCC(C)=O

ion formed: atom; proton affinity (kJ/mol)
CC(=O)CCC(=O)OC(C)CCC(C)=[OH+]: O; 921
CC(=O)CCC(=[OH+])OC(C)CCC(C)=O: O; 916
CC(=O)CCC(C)OC(=O)CCC(C)=[OH+]: O; 914

### C#CCC(C=C)OCC=CCCl

C#CCC(C=C)[OH+]CC=CCCl: O; 846

### CC(=O)NN1CCC(CO)C1

CC(=O)N[NH+]1CCC(CO)C1: N; 972
CC(=[OH+])NN1CCC(CO)C1: O; 960

### C=CCC(N)CCN

C=CCC([NH3+])CCN: N; 997
C=CCC(N)CC[NH3+]: N; 987

### C#CC(N)C(=O)OCS

C#CC([NH3+])C(=O)OCS: N; 897
C#CC(N)C(=[OH+])OCS: O; 861
C#CC(N)C(=O)OC[SH2+]: S; 775

### CC1CCN(O)CC1

CC1CC[NH+](O)CC1: N; 921
CC1CCN([OH2+])CC1: O; 786

### N#CCc1ccno1

N#CCc1cc[nH+]o1: N; 828
[NH+]#CCc1ccno1: N; 767

### O=Cc1nc2ccc(CO)cc2[nH]1

O=Cc1[nH]c2cc(CO)ccc2[nH+]1: N; 927
OCc1ccc2nc(C=[OH+])[nH]c2c1: O; 856
O=Cc1nc2ccc(C[OH2+])cc2[nH]1: O; 795